Reaction thermochemistry, calculated (gas phase, 298.15 K, machine-learned potential, ±0.7 kcal/mol)

reaction,type,heat of reaction (kcal/mol)
CC(=O)CC(=O)NCN(C)C + C -> CCC(C)=O + CN(C)CNC=O,exchange of groups with methane,9.5
CC(=O)CC(=O)NCN(C)C + [H][H] -> CC(O)CC(=O)NCN(C)C,hydrogenation of the C=O bond,-15.7
CC(=O)CC(=O)NCN(C)C + ClCl -> CC(=O)C(Cl)C(=O)NCN(C)C + Cl,chlorination of a saturated carbon,-25.6
CC(=O)CC(=O)NCN(C)C + NO -> CC(CC(=O)NCN(C)C)=NO + O,oxime formation,-12.3
CC(=O)CC(=O)NCN(C)C + CN -> CN=C(C)CC(=O)NCN(C)C + O,imine formation with methylamine,-1.1
CC(=O)CC(=O)NCN(C)C + C#N -> CN(C)CNC(=O)CC(C)(O)C#N,addition of hydrogen cyanide to the carbonyl group,-13.5
CC(=O)CC(=O)NCN(C)C + ClCl -> CC(=O)CC(=O)NCN(C)CCl + Cl,chlorination of a saturated carbon,-32.0
CC(=O)CC(=O)NCN(C)C + C -> CC + CN(C)CNC(=O)CC=O,exchange of groups with methane,10.6
CC(=O)CC(=O)NC[N+](=O)[O-] + ClCl -> CC(=O)C(Cl)C(=O)NC[N+](=O)[O-] + Cl,chlorination of a saturated carbon,-22.9
CC(=O)CC(=O)NC[N+](=O)[O-] + O -> CC(=O)CC(=O)O + NC[N+](=O)[O-],hydrolysis of the C(=O)-N bond,6.8
CC(=O)CC(=O)NC[N+](=O)[O-] + C -> CC=O + CCC(=O)NC[N+](=O)[O-],exchange of groups with methane,10.0
CC(=O)CC(=O)NC[N+](=O)[O-] + ClCl -> O=C(CCl)CC(=O)NC[N+](=O)[O-] + Cl,chlorination of a saturated carbon,-23.6
CC(=O)CC(=O)NC[N+](=O)[O-] + NO -> CC(CC(=O)NC[N+](=O)[O-])=NO + O,oxime formation,-10.6
CC(=O)CC(=O)NC[N+](=O)[O-] + 3 [H][H] -> CC(=O)CC(=O)NCN + 2 O,reduction of the nitro group with hydrogen,-105.9
CC(=O)CC(=O)NC[N+](=O)[O-] + CO -> COC(C)(O)CC(=O)NC[N+](=O)[O-],addition of methanol to the carbonyl group,-9.0
CC(=O)CC(=O)NCc1ccccc1 + ClCl -> O=C(CCl)CC(=O)NCc1ccccc1 + Cl,chlorination of a saturated carbon,-24.5
CC(=O)CC(=O)NCc1ccccc1 + C -> CCC(C)=O + O=CNCc1ccccc1,exchange of groups with methane,9.0
CC(=O)CC(=O)NCc1ccccc1 + CO -> COC(C)(O)CC(=O)NCc1ccccc1,addition of methanol to the carbonyl group,-11.7
CC(=O)CC(=O)NCc1ccccc1 + [H][H] -> CC(O)CC(=O)NCc1ccccc1,hydrogenation of the C=O bond,-16.2
CC(=O)CC(=O)NCc1ccccc1 + ClCl -> CC(=O)CC(=O)NC(Cl)c1ccccc1 + Cl,chlorination of a saturated carbon,-28.1
CC(=O)CC(=O)NCc1ccccc1 + CN -> CN=C(C)CC(=O)NCc1ccccc1 + O,imine formation with methylamine,-1.2
CC(=O)CC(=O)NCc1ccccc1 + C#N -> CC(O)(C#N)CC(=O)NCc1ccccc1,addition of hydrogen cyanide to the carbonyl group,-14.1
CC(=O)CC(=O)NCc1ccccc1 + O[N+](=O)[O-] -> CC(=O)CC(=O)NCc1ccc([N+](=O)[O-])cc1 + O,nitration of the aromatic ring with nitric acid,-31.0
CC(=O)CC(=O)NCc1cccs1 + C -> CC=O + CCC(=O)NCc1cccs1,exchange of groups with methane,10.2
CC(=O)CC(=O)NCc1cccs1 + CN -> CN=C(C)CC(=O)NCc1cccs1 + O,imine formation with methylamine,-1.1
CC(=O)CC(=O)NCc1cccs1 + ClCl -> CC(=O)CC(=O)NCc1ccc(Cl)s1 + Cl,chlorination of the aromatic ring,-25.6
CC(=O)CC(=O)NCc1cccs1 + O -> CC(O)(O)CC(=O)NCc1cccs1,hydration of the carbonyl group,-7.9
CC(=O)CC(=O)NCc1cccs1 + C#N -> CC(O)(C#N)CC(=O)NCc1cccs1,addition of hydrogen cyanide to the carbonyl group,-12.8
CC(=O)CC(=O)NCc1cccs1 + ClCl -> CC(=O)C(Cl)C(=O)NCc1cccs1 + Cl,chlorination of a saturated carbon,-25.2
CC(=O)CC(=O)NCc1cccs1 + C -> CNC(=O)CC(C)=O + Cc1cccs1,exchange of groups with methane,3.7
CC(=O)CC(=O)NCc1cccs1 + ClCl -> CC(=O)CC(=O)NCc1cc(Cl)cs1 + Cl,chlorination of the aromatic ring,-27.7
CC(=O)CCC(=O)NCc1ccc(Cl)cc1 + C -> CNC(=O)CCC(C)=O + Cc1ccc(Cl)cc1,exchange of groups with methane,5.7
CC(=O)CCC(=O)NCc1ccc(Cl)cc1 + O[N+](=O)[O-] -> CC(=O)CCC(=O)NCc1ccc(Cl)c([N+](=O)[O-])c1 + O,nitration of the aromatic ring with nitric acid,-24.5
CC(=O)CCC(=O)NCc1ccc(Cl)cc1 + ClCl -> CC(=O)CCC(=O)NCc1ccc(Cl)cc1Cl + Cl,chlorination of the aromatic ring,-26.9
CC(=O)CCC(=O)NCc1ccc(Cl)cc1 + C#N -> CC(O)(C#N)CCC(=O)NCc1ccc(Cl)cc1,addition of hydrogen cyanide to the carbonyl group,-10.7
CC(=O)CCC(=O)NCc1ccc(Cl)cc1 + CN -> CN=C(C)CCC(=O)NCc1ccc(Cl)cc1 + O,imine formation with methylamine,-1.4
CC(=O)CCC(=O)NCc1ccc(Cl)cc1 + C -> CC(C)=O + CCC(=O)NCc1ccc(Cl)cc1,exchange of groups with methane,6.6
CC(=O)CCC(=O)NCc1ccc(Cl)cc1 + O -> CC(O)(O)CCC(=O)NCc1ccc(Cl)cc1,hydration of the carbonyl group,-4.6
CC(=O)CCC(=O)NCc1ccc(Cl)cc1 + ClCl -> O=C(CCl)CCC(=O)NCc1ccc(Cl)cc1 + Cl,chlorination of a saturated carbon,-23.5
CC(=O)CCNC(=O)CC1CCC1 + CO -> COC(C)(O)CCNC(=O)CC1CCC1,addition of methanol to the carbonyl group,-6.2
CC(=O)CCNC(=O)CC1CCC1 + ClCl -> CC(=O)CCNC(=O)CC1(Cl)CCC1 + Cl,chlorination of a saturated carbon,-34.4
CC(=O)CCNC(=O)CC1CCC1 + ClCl -> CC(=O)CCNC(=O)CC1CCC1Cl + Cl,chlorination of a saturated carbon,-30.8
CC(=O)CCNC(=O)CC1CCC1 + CN -> CN=C(C)CCNC(=O)CC1CCC1 + O,imine formation with methylamine,0.2
CC(=O)CCNC(=O)CC1CCC1 + C -> CC + O=CCCNC(=O)CC1CCC1,exchange of groups with methane,10.6
CC(=O)CCNC(=O)CC1CCC1 + [H][H] -> CC(O)CCNC(=O)CC1CCC1,hydrogenation of the C=O bond,-11.9
CC(=O)CCNC(=O)CC1CCC1 + [H][H] -> CCC(C)CC(=O)NCCC(C)=O,opening of the four-membered ring with hydrogen,-35.1
CC(=O)CCNC(=O)CC1CCC1 + O -> CC(O)(O)CCNC(=O)CC1CCC1,hydration of the carbonyl group,-3.6
CC(=O)CCNC(=O)CCCO + C -> CC + O=CCCNC(=O)CCCO,exchange of groups with methane,11.3
CC(=O)CCNC(=O)CCCO -> CC(=O)CCNC(=O)CCC=O + [H][H],loss of hydrogen from the alcohol,17.7
CC(=O)CCNC(=O)CCCO + O -> CC(O)(O)CCNC(=O)CCCO,hydration of the carbonyl group,-6.3
CC(=O)CCNC(=O)CCCO + ClCl -> CC(=O)CC(Cl)NC(=O)CCCO + Cl,chlorination of a saturated carbon,-31.0
CC(=O)CCNC(=O)CCCO + ClCl -> O=C(CCl)CCNC(=O)CCCO + Cl,chlorination of a saturated carbon,-22.8
CC(=O)CCNC(=O)CCCO + NO -> CC(CCNC(=O)CCCO)=NO + O,oxime formation,-12.4
CC(=O)CCNC(=O)CCCO + C#N -> CC(O)(C#N)CCNC(=O)CCCO,addition of hydrogen cyanide to the carbonyl group,-10.5
CC(=O)CCNC(=O)CCCO + CN -> CN=C(C)CCNC(=O)CCCO + O,imine formation with methylamine,2.1
CC(=O)CCNC(=O)Cc1ccco1 + O[N+](=O)[O-] -> CC(=O)CCNC(=O)Cc1ccc([N+](=O)[O-])o1 + O,nitration of the aromatic ring with nitric acid,-25.9
CC(=O)CCNC(=O)Cc1ccco1 + CO -> COC(C)(O)CCNC(=O)Cc1ccco1,addition of methanol to the carbonyl group,-6.9
CC(=O)CCNC(=O)Cc1ccco1 + CN -> CN=C(C)CCNC(=O)Cc1ccco1 + O,imine formation with methylamine,-0.8
CC(=O)CCNC(=O)Cc1ccco1 + ClCl -> CC(=O)CCNC(=O)Cc1ccc(Cl)o1 + Cl,chlorination of the aromatic ring,-26.2
CC(=O)CCNC(=O)Cc1ccco1 + C -> CC(C)=O + CCNC(=O)Cc1ccco1,exchange of groups with methane,5.3
CC(=O)CCNC(=O)Cc1ccco1 + O -> CC(O)(O)CCNC(=O)Cc1ccco1,hydration of the carbonyl group,-3.7
CC(=O)CCNC(=O)Cc1ccco1 + ClCl -> CC(=O)CCNC(=O)C(Cl)c1ccco1 + Cl,chlorination of a saturated carbon,-25.8
CC(=O)CCNC(=O)Cc1ccco1 + NO -> CC(CCNC(=O)Cc1ccco1)=NO + O,oxime formation,-10.2
CC(=O)CCNC(C)=O + ClCl -> CC(=O)CC(Cl)NC(C)=O + Cl,chlorination of a saturated carbon,-30.5
CC(=O)CCNC(C)=O + CN -> CN=C(C)CCNC(C)=O + O,imine formation with methylamine,-0.4
CC(=O)CCNC(C)=O + C -> CC(C)=O + CCNC(C)=O,exchange of groups with methane,5.1
CC(=O)CCNC(C)=O + CO -> COC(C)(O)CCNC(C)=O,addition of methanol to the carbonyl group,-6.8
CC(=O)CCNC(C)=O + O -> CC(=O)NCCC(C)(O)O,hydration of the carbonyl group,-7.0
CC(=O)CCNC(C)=O + O -> CC(=O)CCN + CC(=O)O,hydrolysis of the C(=O)-N bond,7.0
CC(=O)CCNC(C)=O + ClCl -> CC(=O)NCC(Cl)C(C)=O + Cl,chlorination of a saturated carbon,-27.5
CC(=O)CCNC(C)=O + C -> CC + CC(=O)NCCC=O,exchange of groups with methane,10.4
CC(=O)CNC(=O)CBr + CO -> COC(C)(O)CNC(=O)CBr,addition of methanol to the carbonyl group,-10.6
CC(=O)CNC(=O)CBr + C -> CC(=O)CNC=O + CCBr,exchange of groups with methane,6.4
CC(=O)CNC(=O)CBr + CN -> CN=C(C)CNC(=O)CBr + O,imine formation with methylamine,-1.9
CC(=O)CNC(=O)CBr + O -> CC(O)(O)CNC(=O)CBr,hydration of the carbonyl group,-7.0
CC(=O)CNC(=O)CBr + N -> CC(=O)CNC(=O)CN + Br,exchange of bromine for amino,2.5
CC(=O)CNC(=O)CBr + C -> CC=O + CCNC(=O)CBr,exchange of groups with methane,9.7
CC(=O)CNC(=O)CBr + ClCl -> O=C(CCl)CNC(=O)CBr + Cl,chlorination of a saturated carbon,-23.4
CC(=O)CNC(=O)CBr + NO -> CC(CNC(=O)CBr)=NO + O,oxime formation,-10.3
CC(=O)CNC(=O)CC(=O)O -> CC(=O)CNC(C)=O + O=C=O,loss of carbon dioxide,-7.2
CC(=O)CNC(=O)CC(=O)O + C -> CCC(=O)NCC(C)=O + O=CO,exchange of groups with methane,9.5
CC(=O)CNC(=O)CC(=O)O + CN -> CNC(=O)CC(=O)NCC(C)=O + O,condensation of the acid with methylamine,-8.4
CC(=O)CNC(=O)CC(=O)O + O -> CC(=O)CN + O=C(O)CC(=O)O,hydrolysis of the C(=O)-N bond,10.1
CC(=O)CNC(=O)CC(=O)O + CN -> CN=C(C)CNC(=O)CC(=O)O + O,imine formation with methylamine,-2.6
CC(=O)CNC(=O)CC(=O)O + C#N -> CC(O)(C#N)CNC(=O)CC(=O)O,addition of hydrogen cyanide to the carbonyl group,-11.5
CC(=O)CNC(=O)CC(=O)O + NO -> CC(CNC(=O)CC(=O)O)=NO + O,oxime formation,-8.8
CC(=O)CNC(=O)CC(=O)O + [H][H] -> CC(O)CNC(=O)CC(=O)O,hydrogenation of the C=O bond,-14.7
CC(=O)CNC(=O)CC(C)(C)C + NO -> CC(CNC(=O)CC(C)(C)C)=NO + O,oxime formation,-10.1
CC(=O)CNC(=O)CC(C)(C)C + O -> CC(=O)CN + CC(C)(C)CC(=O)O,hydrolysis of the C(=O)-N bond,7.0
CC(=O)CNC(=O)CC(C)(C)C + CN -> CN=C(C)CNC(=O)CC(C)(C)C + O,imine formation with methylamine,-1.6
CC(=O)CNC(=O)CC(C)(C)C + C#N -> CC(C)(C)CC(=O)NCC(C)(O)C#N,addition of hydrogen cyanide to the carbonyl group,-12.9
CC(=O)CNC(=O)CC(C)(C)C + ClCl -> CC(=O)CNC(=O)CC(C)(C)CCl + Cl,chlorination of a saturated carbon,-29.3
CC(=O)CNC(=O)CC(C)(C)C + C -> CC(=O)CNC(C)=O + CC(C)(C)C,exchange of groups with methane,1.8
CC(=O)CNC(=O)CC(C)(C)C + [H][H] -> CC(O)CNC(=O)CC(C)(C)C,hydrogenation of the C=O bond,-15.3
CC(=O)CNC(=O)CC(C)(C)C + C -> CC + CC(C)(C)CC(=O)NCC=O,exchange of groups with methane,10.6